**Calculated enthalpies of isomers (isolated molecules, 298.15 K)**

**C6H7NO2 (±0.018 eV)**

isomer: ΔH relative to the lowest isomer listed (eV)
- C#CC/N=C/C(=O)OC: 1.924
- C#CCC(=O)C(=O)CN: 1.657
- CC(=O)NC=C=CC=O: 0.808
- C#C[C@H]1C[C@@H](N)OC1=O: 0.721
- N[C@H](C=O)c1ccoc1: 0.506
- N#C[C@H]1CO[C@H](C=O)C1: 0.406
- CC(=O)N/C=C\C=C=O: 0.209
- NC(=O)C1C=COC=C1: 0.000

**C7H11NO (±0.008 eV)**

- N#C[C@H]1CCC[C@@H](O)C1: 0.020
- N#C[C@H]1CCC[C@H](O)C1: 0.000

**C12H15F3OSi (±0.012 eV)**

- C[Si](C)(C)[C@H]1O[C@H]1c1ccc(C(F)(F)F)cc1: 0.066
- C[Si](C)(C)[C@H]1O[C@@H]1c1ccc(C(F)(F)F)cc1: 0.000

**C15H29N5O3 (±0.014 eV)**

- CO[C@H]1CC[C@]2(NC(=O)N[C@H]3CN[C@H](N)C3)[C@H](CC[C@@H]2NO)C1: 0.301
- CO[C@H]1CC[C@@]2(NC(=O)N[C@H]3CN[C@H](N)C3)[C@H](CC[C@H]2NO)C1: 0.112
- CO[C@H]1CC[C@]2(NC(=O)N[C@@H]3CN[C@H](N)C3)[C@@H](CC[C@@H]2NO)C1: 0.052
- CO[C@H]1CC[C@]2(NC(=O)N[C@@H]3CN[C@H](N)C3)[C@H](CC[C@H]2NO)C1: 0.000

**C12H21OP (±0.01 eV)**

- C=C[C@H]1CC[C@H]2[C@@H](P(C)C)CC[C@@H]2O1: 0.313
- C=C[C@H]1CC[C@@H]2[C@H](CC[C@H]2P(C)C)O1: 0.088
- C=C[C@H]1CC[C@H]2[C@@H](CC[C@H]2P(C)C)O1: 0.056
- C=C[C@H]1CC[C@H]2[C@@H](CC[C@@H]2P(C)C)O1: 0.000

**C16H13F (±0.03 eV)**

- Cc1ccc(C2=C[C@H]2c2ccc(F)cc2)cc1: 1.305
- C#CC[C@H](c1ccccc1)c1ccc(F)cc1: 0.979
- Fc1ccc(CC=C=Cc2ccccc2)cc1: 0.742
- Fc1ccc(C=C=CCc2ccccc2)cc1: 0.741
- Fc1ccc(C#CCCc2ccccc2)cc1: 0.734
- Cc1ccc(C#CCc2ccc(F)cc2)cc1: 0.714
- Cc1ccc(CC#Cc2ccc(F)cc2)cc1: 0.699
- CC#CCc1cccc(-c2ccc(F)cc2)c1: 0.658
- C=Cc1cccc(/C=C/c2ccc(F)cc2)c1: 0.083
- C=C(/C=C/c1ccc(F)cc1)c1ccccc1: 0.068
- C=C/C=C/c1cccc(-c2ccc(F)cc2)c1: 0.000

**C17H19N3O2S (±0.014 eV)**

- O=C(O)c1cnc2c(NC[C@]34CCN[C@@H]3SCC4)cccc2c1: 0.539
- O=C(O)c1cnc2c(NC[C@]34CCN[C@H]3SCC4)cccc2c1: 0.000

**C13H23N3OS (±0.012 eV)**

- O=C(NC1CCSCC1)[C@H]1CNC[C@H]2NCC[C@H]21: 0.137
- O=C(NC1CCSCC1)[C@H]1CNC[C@@H]2NCC[C@@H]21: 0.132
- O=C(NC1CCSCC1)[C@H]1CNC[C@H]2NCC[C@@H]21: 0.082
- O=C(NC1CCSCC1)[C@H]1CNC[C@@H]2NCC[C@H]21: 0.000